# Molecules in contact (computed, gas phase, best geometry found, against the relaxed molecules far apart, ±0.004 eV)

| pair | interaction energy (eV) | closest contact |
| --- | --- | --- |
| BCCF with Br | -0.162 | F···H 2.00 Å |
| CSSCC#N with CBr | -0.197 | N···H 2.68 Å |
| ON1CC1 with c1cnc[nH]1 | -0.421 | H···N 1.86 Å |
| [OH-] with c1ccccc1 | -0.593 | O···H 1.77 Å |